Calculated bond strengths of C=CC1CCN(C(C)=O)C(=O)C1 (isolated molecules, 298.15 K, machine-learned potential, ±2 kJ/mol):

| bond | radicals formed | bond dissociation enthalpy (kJ/mol) |
| --- | --- | --- |
| C-C | [CH]=C + CC(=O)N1CC[CH]CC1=O | 410.2 |
| C-N | C=CC1CC[N]C(=O)C1 + C[C]=O | 399.5 |
| C-C | C=CC1CCN([C]=O)C(=O)C1 + [CH3] | 370.4 |
| C-H | [CH]=CC1CCN(C(C)=O)C(=O)C1 + [H] | 465.0 |
| C-H | C=[C]C1CCN(C(C)=O)C(=O)C1 + [H] | 453.7 |
| C-H | C=C[C]1CCN(C(C)=O)C(=O)C1 + [H] | 347.6 |
| C-H | C=CC1[CH]CN(C(C)=O)C(=O)C1 + [H] | 414.2 |
| C-H | C=CC1C[CH]N(C(C)=O)C(=O)C1 + [H] | 393.1 |
| C-H | [CH2]C(=O)N1CCC(C=C)CC1=O + [H] | 408.7 |
| C-H | C=CC1[CH]C(=O)N(C(C)=O)CC1 + [H] | 390.0 |